Enthalpies of isomers (calculated, isolated molecules, 298.15 K, ±0.2 kcal/mol):

**C7H12O2**

| isomer | ΔH relative to the lowest isomer listed (kcal/mol) |
| --- | --- |
| CC[C@@H]1C[C@@H](C=O)CO1 | 0.4 |
| CC[C@@H]1C[C@H](C=O)CO1 | 0.0 |

**C12H11F3**

| isomer | ΔH relative to the lowest isomer listed (kcal/mol) |
| --- | --- |
| C=Cc1cccc(/C=C\CC(F)(F)F)c1 | 1.1 |
| C=Cc1cccc(/C=C/CC(F)(F)F)c1 | 0.0 |

**C8H15NO3**

| isomer | ΔH relative to the lowest isomer listed (kcal/mol) |
| --- | --- |
| CO[C@@H]1CC[C@@]2(O)[C@H](NO)C[C@@H]12 | 1.0 |
| CO[C@@H]1CC[C@@]2(O)[C@@H]1C[C@H]2NO | 1.5 |
| CO[C@@H]1CC[C@]2(O)[C@@H](NO)C[C@H]12 | 0.0 |
| CO[C@@H]1CC[C@]2(O)[C@@H](NO)C[C@@H]12 | 21.7 |